# Reaction enthalpies from bond strengths (computed, gas phase, 298.15 K, bond dissociation enthalpies in kcal/mol, from a machine-learned potential, ±0.5 kcal/mol)

CON1CCOC(C(C)C)C1 + [H][H] → CCC1CN(OC)CCO1 + C; broken C-C in CON1CCOC(C(C)C)C1 89.1, H-H in [H][H] 104.1; formed C-H in CCC1CN(OC)CCO1 100.1, C-H in C 104.7; ΔH 193.2 - 204.8 = -11.6 kcal/mol